Conformers (computed, gas phase, atoms numbered as in the SMILES, hydrogens last, from a machine-learned potential, ±0.1 kcal/mol)

**NC[C@]1(Cl)C[C@@H]1/C(=N/O)SC(N)=O**

conformer	shape	relative energy (kcal/mol)
1	H14-N1-C2-C3 58°; N1-C2-C3-Cl4 63°; C5-C6-C7-N8 22°; C7-N8-O9-H21 -178°; C6-C7-S10-C11 -20°	0.00
2	H14-N1-C2-C3 60°; N1-C2-C3-Cl4 -60°; C5-C6-C7-N8 -117°; C7-N8-O9-H21 -177°; C6-C7-S10-C11 -111°	0.66
3	H14-N1-C2-C3 -178°; N1-C2-C3-Cl4 -69°; C5-C6-C7-N8 12°; C7-N8-O9-H21 -175°; C6-C7-S10-C11 -121°	1.01
4	H14-N1-C2-C3 -152°; N1-C2-C3-Cl4 -59°; C5-C6-C7-N8 17°; C7-N8-O9-H21 178°; C6-C7-S10-C11 126°	1.41
5	H14-N1-C2-C3 60°; N1-C2-C3-Cl4 62°; C5-C6-C7-N8 -120°; C7-N8-O9-H21 -178°; C6-C7-S10-C11 -111°	2.06

**CN1SCCC[C@H]2CC[C@@H](C(=O)N[C@]34CC[C@H]3CCNC4)C[C@H]21**

conformer	shape	relative energy (kcal/mol)
1	C9-C10-C11-O12 52°; C10-C11-N13-C14 -176°; C11-N13-C14-C15 158°; hydrogen bond N20-H···O12 2.08 Å	0.00
2	C9-C10-C11-O12 41°; C10-C11-N13-C14 -172°; C11-N13-C14-C15 155°; hydrogen bond N20-H···O12 2.10 Å	0.10
3	C9-C10-C11-O12 -172°; C10-C11-N13-C14 176°; C11-N13-C14-C15 -61°	0.35
4	C9-C10-C11-O12 -131°; C10-C11-N13-C14 174°; C11-N13-C14-C15 -59°	0.91
5	C9-C10-C11-O12 -125°; C10-C11-N13-C14 175°; C11-N13-C14-C15 56°	1.11

**CN1SCCC[C@H]2CC[C@@H](C(=O)N[C@]34CC[C@H]3CCNC4)C[C@@H]21**

conformer	shape	relative energy (kcal/mol)
1	C9-C10-C11-O12 -25°; C10-C11-N13-C14 -178°; C11-N13-C14-C15 167°; hydrogen bond N20-H···O12 2.13 Å	0.00
2	C9-C10-C11-O12 70°; C10-C11-N13-C14 172°; C11-N13-C14-C15 -58°	0.10
3	C9-C10-C11-O12 -141°; C10-C11-N13-C14 -179°; C11-N13-C14-C15 169°; hydrogen bond N20-H···O12 2.13 Å	0.22
4	C9-C10-C11-O12 -141°; C10-C11-N13-C14 172°; C11-N13-C14-C15 -57°	0.87
5	C9-C10-C11-O12 -60°; C10-C11-N13-C14 -176°; C11-N13-C14-C15 -63°	1.23

**CN1SCCC[C@H]2CC[C@@H](C(=O)N[C@@]34CC[C@H]3CCNC4)C[C@H]21**

conformer	shape	relative energy (kcal/mol)
1	C9-C10-C11-O12 68°; C10-C11-N13-C14 176°; C11-N13-C14-C15 74°	0.00
2	C9-C10-C11-O12 54°; C10-C11-N13-C14 -179°; C11-N13-C14-C15 72°	0.03
3	C9-C10-C11-O12 -65°; C10-C11-N13-C14 179°; C11-N13-C14-C15 74°	0.68
4	C9-C10-C11-O12 -136°; C10-C11-N13-C14 173°; C11-N13-C14-C15 77°	0.79
5	C9-C10-C11-O12 68°; C10-C11-N13-C14 176°; C11-N13-C14-C15 75°	2.76

**NC(=O)[C@H]1CCC[C@H]1O**

conformer	shape	relative energy (kcal/mol)
1	H10-N1-C2-O3 177°; N1-C2-C4-C5 92°; C7-C8-O9-H20 156°; hydrogen bond O9-H···O3 1.89 Å	0.00
2	H10-N1-C2-O3 -2°; N1-C2-C4-C5 81°; C7-C8-O9-H20 62°; hydrogen bond O9-H···O3 2.04 Å	1.72
3	H10-N1-C2-O3 -6°; N1-C2-C4-C5 -96°; C7-C8-O9-H20 -61°; hydrogen bond N1-H···O9 1.97 Å	2.24
4	H10-N1-C2-O3 -12°; N1-C2-C4-C5 178°; C7-C8-O9-H20 -62°; hydrogen bond N1-H···O9 2.12 Å	2.70
5	H10-N1-C2-O3 159°; N1-C2-C4-C5 -170°; C7-C8-O9-H20 175°	3.18

**NC(=O)[C@H]1CCC[C@@H]1O**

conformer	shape	relative energy (kcal/mol)
1	H10-N1-C2-O3 -168°; N1-C2-C4-C5 179°; C7-C8-O9-H20 67°; hydrogen bond N1-H···O9 2.22 Å	0.00
2	H10-N1-C2-O3 -167°; N1-C2-C4-C5 -174°; C7-C8-O9-H20 -50°; hydrogen bond N1-H···O9 2.17 Å	0.35
3	H10-N1-C2-O3 -7°; N1-C2-C4-C5 149°; C7-C8-O9-H20 -48°	2.05
4	H10-N1-C2-O3 171°; N1-C2-C4-C5 112°; C7-C8-O9-H20 176°	2.26
5	H10-N1-C2-O3 -2°; N1-C2-C4-C5 90°; C7-C8-O9-H20 -39°	3.21